Tautomers (calculated, isolated molecules, 298.15 K, machine-learned potential, ±0.4 kcal/mol)

tautomer A,tautomer B,ΔH (A to B) (kcal/mol),ΔG (A to B) (kcal/mol),B at equilibrium (%)
N#CC1C=CC=CC1=O,N#Cc1ccccc1O,-26.9,-26.2,>99
N#CC1C=CC=CC1=O,N#CC1=CC=CCC1=O,-5.2,-5.5,>99
NC1C=CC=CC1=O,NC1=CCC=CC1=O,-10.2,-9.9,>99
NC1C=CC=CC1=O,N=C1CC=CCC1=O,0.5,0.0,50
NC1C=CC=CC1=O,Nc1ccccc1O,-23.8,-23.2,>99
NC1C=CC=CC1=O,N=C1CCC=CC1=O,-3.6,-3.4,>99